A distorted molecule, calculated positions (bohr) and forces (hartree/bohr, ±0.00018). Atoms in the order of the SMILES, hydrogens last

# CB(C)CCCO

Energy above the relaxed shape: 0.0094 hartree

atom x y z Fx Fy Fz
C1 -3.328 1.677 -1.273 -0.0018 0.0094 -0.0829
B2 -0.547 1.136 -0.526 0.0122 -0.0042 0.0144
C3 1.682 2.708 -1.834 -0.0024 0.0005 -0.0010
C4 -0.171 0.457 2.424 0.0049 -0.0022 0.0017
C5 1.513 -1.894 2.546 0.0005 0.0002 0.0011
C6 0.522 -3.611 0.489 -0.0002 -0.0002 0.0002
O7 0.075 -2.019 -1.705 -0.0012 0.0009 -0.0003
H8 -4.682 0.237 -0.904 -0.0106 -0.0119 0.0114
H9 -4.001 3.467 -0.633 -0.0053 0.0123 0.0122
H10 -3.481 1.921 -3.525 0.0038 -0.0050 0.0433
H11 1.475 4.702 -1.335 0.0001 0.0000 -0.0001
H12 3.581 2.153 -1.227 -0.0004 -0.0003 0.0003
H13 1.620 2.628 -3.899 0.0001 0.0001 -0.0001
H14 0.691 2.018 3.460 0.0002 0.0001 0.0003
H15 -1.974 0.041 3.345 0.0002 0.0002 -0.0004
H16 3.477 -1.404 2.136 -0.0002 -0.0001 0.0001
H17 1.482 -2.859 4.369 0.0001 -0.0002 -0.0002
H18 1.772 -5.154 -0.049 -0.0001 0.0003 0.0000
H19 -1.324 -4.374 0.972 0.0000 -0.0001 0.0000
H20 1.631 -1.848 -2.628 0.0000 0.0003 -0.0001

Bond to hydrogen, length, relaxed length, force on H away from its neighbour:
C1–H8 2.011 2.064 0.0178
C1–H9 2.017 2.068 0.0166
C1–H10 2.270 2.064 -0.0437
C3–H11 2.066 2.066 0.0000
C3–H12 2.069 2.069 -0.0002
C3–H13 2.067 2.067 0.0001
C4–H14 2.062 2.062 0.0003
C4–H15 2.067 2.067 -0.0004
C5–H16 2.065 2.065 -0.0002
C5–H17 2.063 2.063 -0.0001
C6–H18 2.057 2.057 -0.0003
C6–H19 2.055 2.055 0.0000
O7–H20 1.817 1.817 0.0001